## Geometry, calculated (gas phase, Å, at the energy minimum)

### C=CCC(=O)C(=O)Cc1ccc(F)cc1, C12H11FO2

26
C=CCC(=O)C(=O)Cc1ccc(F)cc1 C12H11FO2
C -0.721 -2.826 -0.464
C -1.564 -1.849 -0.137
C -1.971 -1.549 1.280
C -1.260 -0.307 1.756
O -0.488 -0.277 2.687
C -1.563 0.991 0.988
O -2.638 1.123 0.449
C -0.452 2.008 0.936
C 0.615 1.468 0.011
C 1.727 0.794 0.512
C 2.676 0.249 -0.346
C 2.488 0.385 -1.708
F 3.400 -0.139 -2.544
C 1.394 1.041 -2.243
C 0.455 1.578 -1.371
H -0.298 -3.479 0.288
H -0.439 -2.999 -1.492
H -1.971 -1.203 -0.906
H -1.703 -2.363 1.950
H -3.045 -1.367 1.328
H -0.045 2.151 1.936
H -0.865 2.943 0.564
H 1.847 0.686 1.581
H 3.545 -0.271 0.028
H 1.288 1.124 -3.314
H -0.412 2.089 -1.769

Rotational constants (GHz): 0.906, 0.418, 0.367

### C=CCC(=O)C(=O)Cc1ccc(N)cc1, C12H13NO2

28
C=CCC(=O)C(=O)Cc1ccc(N)cc1 C12H13NO2
C -1.718 0.087 -2.032
C -2.076 -0.515 -0.900
C -2.060 -2.009 -0.715
C -0.855 -2.390 0.107
O 0.041 -3.105 -0.281
C -0.793 -1.815 1.531
O -1.816 -1.700 2.167
C 0.570 -1.379 2.005
C 0.929 -0.154 1.195
C 1.727 -0.246 0.057
C 1.978 0.868 -0.733
C 1.426 2.107 -0.405
N 1.618 3.214 -1.234
C 0.623 2.204 0.734
C 0.378 1.086 1.517
H -1.421 -0.483 -2.903
H -1.712 1.164 -2.114
H -2.357 0.078 -0.038
H -1.993 -2.528 -1.669
H -2.954 -2.330 -0.179
H 1.288 -2.177 1.823
H 0.512 -1.161 3.068
H 2.148 -1.203 -0.223
H 2.597 0.776 -1.615
H 2.458 3.175 -1.787
H 1.531 4.101 -0.767
H 0.186 3.158 1.001
H -0.256 1.177 2.390

Rotational constants (GHz): 0.938, 0.454, 0.398

### C=CCC(=O)C(=O)Cc1ccco1, C10H10O3

23
C=CCC(=O)C(=O)Cc1ccco1 C10H10O3
C -2.206 -0.982 0.265
C -1.489 -0.599 1.319
C -0.434 -1.457 1.967
C 0.897 -0.983 1.445
O 1.683 -0.300 2.059
C 1.238 -1.405 0.004
O 0.944 -2.510 -0.383
C 1.946 -0.361 -0.831
C 1.010 0.771 -1.065
C 0.823 1.969 -0.453
C -0.316 2.567 -1.081
C -0.735 1.682 -2.017
O 0.059 0.578 -2.021
H -2.922 -0.316 -0.194
H -2.088 -1.968 -0.166
H -1.603 0.403 1.716
H -0.573 -2.499 1.683
H -0.438 -1.354 3.050
H 2.262 -0.816 -1.767
H 2.808 0.005 -0.276
H 1.421 2.364 0.349
H -0.757 3.524 -0.867
H -1.532 1.689 -2.736

Rotational constants (GHz): 1.131, 0.695, 0.618